Computed conformers of N#CCCC(S)=C=O (gas phase, atoms numbered as in the SMILES, hydrogens last, from a machine-learned potential, ±0.004 eV):

conformer: shape | relative energy (eV)
1: C2-C3-C4-C5 -60°; C3-C4-C5-S6 -62°; C4-C5-S6-H13 88° | 0.000
2: C2-C3-C4-C5 -65°; C3-C4-C5-S6 -62°; C4-C5-S6-H13 -84° | 0.011
3: C2-C3-C4-C5 175°; C3-C4-C5-S6 -62°; C4-C5-S6-H13 -83° | 0.019
4: C2-C3-C4-C5 178°; C3-C4-C5-S6 -67°; C4-C5-S6-H13 88° | 0.029
5: C2-C3-C4-C5 55°; C3-C4-C5-S6 -93°; C4-C5-S6-H13 80° | 0.037